## Calculated conformers (isolated molecules, atoms numbered as in the SMILES, hydrogens last, ±0.4 kJ/mol)

### O=C(N[C@H]1C[C@@H]2CCO[C@H]2N1)c1cccnn1

conformer: shape, ΔE (kJ/mol)
1: O1-C2-N3-C4 -3°; C2-N3-C4-C5 79°; O1-C2-C12-C13 1°, 0.00
2: O1-C2-N3-C4 10°; C2-N3-C4-C5 -51°; O1-C2-C12-C13 1°, 13.07
3: O1-C2-N3-C4 2°; C2-N3-C4-C5 -58°; O1-C2-C12-C13 1°, 13.77
4: O1-C2-N3-C4 1°; C2-N3-C4-C5 124°; O1-C2-C12-C13 1°, 19.96

### CC(C)(C)[C@H]1CCCCCC[C@@H]1NC(=O)c1ccccc1

1: C1-C2-C5-C6 66°; C11-C12-N13-C14 87°; C12-N13-C14-O15 2°; N13-C14-C16-C17 23°, 0.00
2: C1-C2-C5-C6 -52°; C11-C12-N13-C14 88°; C12-N13-C14-O15 2°; N13-C14-C16-C17 24°, 11.19
3: C1-C2-C5-C6 -68°; C11-C12-N13-C14 104°; C12-N13-C14-O15 3°; N13-C14-C16-C17 -159°, 15.31